## Computed torsional energies (isolated molecules, the rest relaxed at each angle, atoms numbered as in the SMILES, hydrogens last, machine-learned potential, ±0.004 eV)

### O=C[C@@H]1CC(=O)NC1=O

{"o1_c2_c3_c4_angle_degrees": 0, "relative_energy_ev": 0.000}
{"o1_c2_c3_c4_angle_degrees": 60, "relative_energy_ev": 0.134}
{"o1_c2_c3_c4_angle_degrees": 120, "relative_energy_ev": 0.162}
{"o1_c2_c3_c4_angle_degrees": 180, "relative_energy_ev": 0.193}
{"o1_c2_c3_c4_angle_degrees": 240, "relative_energy_ev": 0.112}
{"o1_c2_c3_c4_angle_degrees": 300, "relative_energy_ev": 0.107}

### CC(=O)/C=C/CCl

{"c4_c5_c6_cl7_angle_degrees": 0, "relative_energy_ev": 0.030}
{"c4_c5_c6_cl7_angle_degrees": 60, "relative_energy_ev": 0.117}
{"c4_c5_c6_cl7_angle_degrees": 120, "relative_energy_ev": 0.000}
{"c4_c5_c6_cl7_angle_degrees": 180, "relative_energy_ev": 0.095}
{"c4_c5_c6_cl7_angle_degrees": 240, "relative_energy_ev": 0.000}
{"c4_c5_c6_cl7_angle_degrees": 300, "relative_energy_ev": 0.117}

### CC#CCCCl

{"c3_c4_c5_cl6_angle_degrees": 0, "relative_energy_ev": 0.292}
{"c3_c4_c5_cl6_angle_degrees": 60, "relative_energy_ev": 0.045}
{"c3_c4_c5_cl6_angle_degrees": 120, "relative_energy_ev": 0.180}
{"c3_c4_c5_cl6_angle_degrees": 180, "relative_energy_ev": 0.000}
{"c3_c4_c5_cl6_angle_degrees": 240, "relative_energy_ev": 0.180}
{"c3_c4_c5_cl6_angle_degrees": 300, "relative_energy_ev": 0.045}

### Nc1ccc([C@@H]2CC(=O)N2)cc1

{"c4_c5_c6_c7_angle_degrees": 0, "relative_energy_ev": 0.110}
{"c4_c5_c6_c7_angle_degrees": 60, "relative_energy_ev": 0.000}
{"c4_c5_c6_c7_angle_degrees": 120, "relative_energy_ev": 0.059}
{"c4_c5_c6_c7_angle_degrees": 180, "relative_energy_ev": 0.106}
{"c4_c5_c6_c7_angle_degrees": 240, "relative_energy_ev": 0.001}
{"c4_c5_c6_c7_angle_degrees": 300, "relative_energy_ev": 0.063}

### C[C@@H](C=O)c1ccncc1

{"c1_c2_c3_o4_angle_degrees": 0, "relative_energy_ev": 0.000}
{"c1_c2_c3_o4_angle_degrees": 60, "relative_energy_ev": 0.079}
{"c1_c2_c3_o4_angle_degrees": 120, "relative_energy_ev": 0.059}
{"c1_c2_c3_o4_angle_degrees": 180, "relative_energy_ev": 0.127}
{"c1_c2_c3_o4_angle_degrees": 240, "relative_energy_ev": 0.037}
{"c1_c2_c3_o4_angle_degrees": 300, "relative_energy_ev": 0.066}